**Proton affinities, calculated (gas phase, 298.15 K, ±1.9 kJ/mol)**

**N#CCC1NC1CF**

ion formed: atom, proton affinity (kJ/mol)
- N#CCC1[NH2+]C1CF: N, 891.7
- [NH+]#CCC1NC1CF: N, 801.7

**N#CCC1NC1c1ccc(Cl)cc1**

- N#CCC1[NH2+]C1c1ccc(Cl)cc1: N, 897.6
- [NH+]#CCC1NC1c1ccc(Cl)cc1: N, 809.1

**N#CCC1NC1c1ccc(N)cc1**

- N#CCC1[NH2+]C1c1ccc(N)cc1: N, 930.9
- N#CCC1NC1c1ccc([NH3+])cc1: N, 889.5

**N#Cc1ccc(C2NC2c2ccccc2)cc1**

- N#Cc1ccc(C2[NH2+]C2c2ccccc2)cc1: N, 910.2
- [NH+]#Cc1ccc(C2NC2c2ccccc2)cc1: N, 837.8

**NC1NC1C1CO1**

- [NH3+]C1NC1C1CO1: N, 932.7

**NC1NC1CO**

- [NH3+]C1NC1CO: N, 928.0

**NC1NC1O**

- [NH3+]C1NC1O: N, 907.2

**NC1NC1S**

- [NH3+]C1NC1S: N, 903.8

**NCC1NC1CF**

- NCC1[NH2+]C1CF: N, 952.8
- [NH3+]CC1NC1CF: N, 931.8

**NCC1NC1c1ccc(C(F)(F)F)cc1**

- NCC1[NH2+]C1c1ccc(C(F)(F)F)cc1: N, 945.7
- [NH3+]CC1NC1c1ccc(C(F)(F)F)cc1: N, 943.6

**Nc1ccc(C2NC2c2ccco2)cc1**

- Nc1ccc(C2[NH2+]C2c2ccco2)cc1: N, 965.9
- [NH3+]c1ccc(C2NC2c2ccco2)cc1: N, 900.1

**O=C(O)C1NC1Cl**

- O=C(O)C1[NH2+]C1Cl: N, 854.8
- OC(=[OH+])C1NC1Cl: O, 809.2